**Computed conformers of CC(=O)N[C@]12CNCO[C@@H]1C[C@H]1NCC[C@@H]12 (isolated molecules, atoms numbered as in the SMILES, hydrogens last, ±0.4 kJ/mol)**

conformer: shape | energy above the lowest (kJ/mol)
- 1: C1-C2-N4-C5 176°; C2-N4-C5-C6 -63°; N4 on C5 axial; C16 on C5 equatorial; C11 on C10 equatorial | 0.00
- 2: C1-C2-N4-C5 173°; C2-N4-C5-C6 -60°; N4 on C5 axial; C16 on C5 equatorial; C11 on C10 equatorial | 3.48
- 3: C1-C2-N4-C5 165°; C2-N4-C5-C6 -58°; N4 on C5 axial; C16 on C5 equatorial; C11 on C10 equatorial | 17.15
- 4: C1-C2-N4-C5 -5°; C2-N4-C5-C6 -62°; N4 on C5 axial; C16 on C5 equatorial; C11 on C10 equatorial | 17.96
- 5: C1-C2-N4-C5 -8°; C2-N4-C5-C6 -60°; N4 on C5 axial; C16 on C5 equatorial; C11 on C10 equatorial | 21.43